**Calculated conformers (isolated molecules, atoms numbered as in the SMILES, hydrogens last, ±0.004 eV)**

O=C(N[C@](Br)(OC(F)(F)F)C(=O)c1cnncn1)c1csc(Cl)c1:

conformer,shape,energy above the lowest (eV)
1,O1-C2-N3-C4 3°; C2-N3-C4-Br5 -154°; N3-C4-O6-C7 68°; C4-O6-C7-F8 90°; N3-C4-C11-O12 142°,0.000
2,O1-C2-N3-C4 7°; C2-N3-C4-Br5 57°; N3-C4-O6-C7 -50°; C4-O6-C7-F8 -42°; N3-C4-C11-O12 -18°; hydrogen bond N3-H···O12 2.06 Å,0.048
3,O1-C2-N3-C4 5°; C2-N3-C4-Br5 -167°; N3-C4-O6-C7 70°; C4-O6-C7-F8 -154°; N3-C4-C11-O12 -45°,0.052
4,O1-C2-N3-C4 -5°; C2-N3-C4-Br5 -80°; N3-C4-O6-C7 -164°; C4-O6-C7-F8 -178°; N3-C4-C11-O12 -141°,0.057
5,O1-C2-N3-C4 3°; C2-N3-C4-Br5 -166°; N3-C4-O6-C7 70°; C4-O6-C7-F8 -34°; N3-C4-C11-O12 -45°,0.057

CC(C)c1ncccc1NC[C@H]1CC[C@H]1C(C)C:

conformer,shape,energy above the lowest (eV)
1,C1-C2-C4-N5 -95°; C8-C9-N10-C11 12°; C9-N10-C11-C12 176°; N10-C11-C12-C13 71°; C14-C15-C16-C17 177°,0.000
2,C1-C2-C4-N5 26°; C8-C9-N10-C11 -19°; C9-N10-C11-C12 -63°; N10-C11-C12-C13 -176°; C14-C15-C16-C17 -55°,0.004
3,C1-C2-C4-N5 94°; C8-C9-N10-C11 -13°; C9-N10-C11-C12 -176°; N10-C11-C12-C13 -177°; C14-C15-C16-C17 -174°,0.015
4,C1-C2-C4-N5 98°; C8-C9-N10-C11 -34°; C9-N10-C11-C12 -93°; N10-C11-C12-C13 71°; C14-C15-C16-C17 -60°,0.072
5,C1-C2-C4-N5 -101°; C8-C9-N10-C11 -34°; C9-N10-C11-C12 -90°; N10-C11-C12-C13 72°; C14-C15-C16-C17 177°,0.085

CC(C)c1ncccc1NC[C@H]1CC[C@@H]1C(C)C:

conformer,shape,energy above the lowest (eV)
1,C1-C2-C4-N5 28°; C8-C9-N10-C11 6°; C9-N10-C11-C12 -81°; N10-C11-C12-C13 -173°; C14-C15-C16-C17 -172°,0.000
2,C1-C2-C4-N5 97°; C8-C9-N10-C11 -12°; C9-N10-C11-C12 -175°; N10-C11-C12-C13 -168°; C14-C15-C16-C17 70°,0.000
3,C1-C2-C4-N5 -96°; C8-C9-N10-C11 22°; C9-N10-C11-C12 66°; N10-C11-C12-C13 73°; C14-C15-C16-C17 -168°,0.021
4,C1-C2-C4-N5 23°; C8-C9-N10-C11 -17°; C9-N10-C11-C12 -174°; N10-C11-C12-C13 66°; C14-C15-C16-C17 -57°,0.030
5,C1-C2-C4-N5 95°; C8-C9-N10-C11 -15°; C9-N10-C11-C12 -173°; N10-C11-C12-C13 73°; C14-C15-C16-C17 -51°,0.052

CC(C)CNS(=O)(=O)c1cccc(C(C)C)c1:

conformer,shape,energy above the lowest (eV)
1,C1-C2-C4-N5 173°; C2-C4-N5-S6 161°; C4-N5-S6-O7 -52°; N5-S6-C9-C10 -90°; C12-C13-C14-C15 60°,0.000
2,C1-C2-C4-N5 177°; C2-C4-N5-S6 -158°; C4-N5-S6-O7 54°; N5-S6-C9-C10 94°; C12-C13-C14-C15 -116°,0.001
3,C1-C2-C4-N5 -65°; C2-C4-N5-S6 155°; C4-N5-S6-O7 -53°; N5-S6-C9-C10 84°; C12-C13-C14-C15 -120°,0.004
4,C1-C2-C4-N5 -174°; C2-C4-N5-S6 -156°; C4-N5-S6-O7 -166°; N5-S6-C9-C10 -117°; C12-C13-C14-C15 -117°,0.016
5,C1-C2-C4-N5 64°; C2-C4-N5-S6 -154°; C4-N5-S6-O7 -165°; N5-S6-C9-C10 73°; C12-C13-C14-C15 -117°,0.021

CC(=O)OCOCC(=O)O:

conformer,shape,energy above the lowest (eV)
1,C1-C2-O4-C5 -175°; C2-O4-C5-O6 88°; O4-C5-O6-C7 -87°; C5-O6-C7-C8 94°; O6-C7-C8-O9 -4°,0.000
2,C1-C2-O4-C5 177°; C2-O4-C5-O6 -78°; O4-C5-O6-C7 -58°; C5-O6-C7-C8 95°; O6-C7-C8-O9 -166°; hydrogen bond O10-H···O6 2.04 Å,0.006
3,C1-C2-O4-C5 -176°; C2-O4-C5-O6 -98°; O4-C5-O6-C7 82°; C5-O6-C7-C8 69°; O6-C7-C8-O9 -1°,0.022
4,C1-C2-O4-C5 180°; C2-O4-C5-O6 -71°; O4-C5-O6-C7 172°; C5-O6-C7-C8 -80°; O6-C7-C8-O9 174°; hydrogen bond O10-H···O3 1.90 Å; hydrogen bond O10-H···O6 2.21 Å,0.055
5,C1-C2-O4-C5 179°; C2-O4-C5-O6 178°; O4-C5-O6-C7 70°; C5-O6-C7-C8 75°; O6-C7-C8-O9 -4°,0.084